Reaction enthalpies from bond strengths (calculated, isolated molecules, 298.15 K, bond dissociation enthalpies in kJ/mol, ±2 kJ/mol)

N#CCS(=O)(=O)NCN + Br → NCBr + N#CCS(N)(=O)=O; broken C-N in N#CCS(=O)(=O)NCN 371, Br-H in Br 365; formed C-Br in NCBr 285, N-H in N#CCS(N)(=O)=O 453; ΔH 736 - 738 = -2 kJ/mol